Relaxed molecules, calculated positions (Å). Atoms in the order of the SMILES, hydrogens last

16
C5H8O3
C 1.506 -1.348 -1.649
O 0.349 -1.277 -0.830
C 0.516 -0.435 0.260
C -0.691 -0.529 1.140
C -1.483 0.526 1.296
C -1.237 1.766 0.495
O -0.424 1.485 -0.626
O 0.797 0.905 -0.089
H 2.371 -1.674 -1.066
H 1.722 -0.382 -2.102
H 1.294 -2.078 -2.423
H 1.428 -0.698 0.814
H -0.864 -1.466 1.648
H -2.327 0.508 1.973
H -0.791 2.561 1.101
H -2.164 2.137 0.058

Bonds of each atom but hydrogen, with their lengths:
C1: O2 1.419, H9 1.093, H10 1.089, H11 1.085
O2: C1 1.419, C3 1.387
C3: O2 1.387, C4 1.497, O8 1.413, H12 1.099
C4: C3 1.497, C5 1.328, H13 1.080
C5: C4 1.328, C6 1.497, H14 1.082
C6: C5 1.497, O7 1.413, H15 1.095, H16 1.090
O7: C6 1.413, O8 1.455
O8: C3 1.413, O7 1.455

Double bond: C4=C5

SMILES: CO[C@@H]1C=CCOO1


19
C5H7NO6
C -1.183 -2.058 1.484
O -0.351 -0.984 1.015
C -1.013 -0.003 0.414
O -2.227 0.025 0.314
N -0.162 0.972 -0.048
C 1.269 0.774 0.026
C 1.738 -0.236 -0.996
O 1.039 -0.791 -1.797
O 3.062 -0.431 -0.887
C -0.608 2.086 -0.820
O 0.190 2.850 -1.287
O -1.912 2.210 -0.954
H -1.697 -2.518 0.645
H -1.907 -1.685 2.201
H -0.501 -2.760 1.949
H 1.745 1.727 -0.184
H 1.562 0.442 1.018
H 3.307 -1.066 -1.571
H -2.353 1.446 -0.519

Bonds of each atom but hydrogen, with their lengths:
C1: O2 1.437, H13 1.086, H14 1.085, H15 1.084
O2: C1 1.437, C3 1.327
C3: O2 1.327, O4 1.218, N5 1.374
O4: C3 1.218
N5: C3 1.374, C6 1.447, C10 1.427
C6: N5 1.447, C7 1.511, H16 1.086, H17 1.086
C7: C6 1.511, O8 1.199, O9 1.343
O8: C7 1.199
O9: C7 1.343, H18 0.965
C10: N5 1.427, O11 1.199, O12 1.317
O11: C10 1.199
O12: C10 1.317, H19 0.984

Double bonds: C3=O4, C7=O8, C10=O11

SMILES: COC(=O)N(CC(=O)O)C(=O)O


22
C8H10O4
C -3.901 -1.434 1.120
O -2.646 -1.183 0.475
C -1.764 -0.514 1.229
O -1.981 -0.148 2.355
C -0.487 -0.287 0.492
C 0.743 -0.292 1.345
C 1.589 0.585 0.526
O 1.957 0.125 -0.772
C 2.446 1.085 -1.588
C 2.766 0.521 -2.940
O 2.597 2.229 -1.251
C 0.204 1.003 0.807
H -4.490 -1.992 0.403
H -4.387 -0.495 1.373
H -3.747 -2.012 2.028
H -0.450 -0.692 -0.511
H 0.840 -0.619 2.364
H 2.386 1.135 1.005
H 1.854 0.144 -3.399
H 3.202 1.296 -3.559
H 3.454 -0.315 -2.838
H -0.186 1.856 1.334

Bonds of each atom but hydrogen, with their lengths:
C1: O2 1.433, H13 1.083, H14 1.087, H15 1.087
O2: C1 1.433, C3 1.339
C3: O2 1.339, O4 1.204, C5 1.492
O4: C3 1.204
C5: C3 1.492, C6 1.497, C12 1.497, H16 1.082
C6: C5 1.497, C7 1.468, C12 1.502, H17 1.075
C7: C6 1.468, O8 1.425, C12 1.474, H18 1.080
O8: C7 1.425, C9 1.352
C9: O8 1.352, C10 1.499, O11 1.202
C10: C9 1.499, H19 1.088, H20 1.083, H21 1.087
O11: C9 1.202
C12: C5 1.497, C6 1.502, C7 1.474, H22 1.076

Double bonds: C3=O4, C9=O11

SMILES: COC(=O)[C@@H]1[C@H]2[C@@H](OC(C)=O)[C@@H]12


22
C9H9ClFNO
N -0.883 -1.704 -0.337
C -0.557 -0.895 -1.254
C 0.116 0.452 -1.152
C 0.440 0.850 0.258
C 1.659 0.494 0.834
C 1.956 0.828 2.149
C 1.012 1.526 2.881
F 1.292 1.856 4.150
C -0.209 1.896 2.347
C -0.486 1.550 1.029
O -0.801 -1.183 -2.552
C -1.438 -2.428 -2.760
Cl -1.665 -2.604 -4.498
H -0.626 -1.325 0.569
H 1.018 0.413 -1.763
H -0.542 1.183 -1.623
H 2.387 -0.050 0.247
H 2.899 0.562 2.605
H -0.916 2.440 2.953
H -1.437 1.831 0.597
H -2.408 -2.450 -2.276
H -0.815 -3.242 -2.405

Bonds of each atom but hydrogen, with their lengths:
N1: C2 1.266, H14 1.015
C2: N1 1.266, C3 1.509, O11 1.352
C3: C2 1.509, C4 1.500, H15 1.090, H16 1.090
C4: C3 1.500, C5 1.394, C10 1.394
C5: C4 1.394, C6 1.389, H17 1.082
C6: C5 1.389, C7 1.384, H18 1.081
C7: C6 1.384, F8 1.341, C9 1.383
F8: C7 1.341
C9: C7 1.383, C10 1.391, H19 1.078
C10: C4 1.394, C9 1.391, H20 1.082
O11: C2 1.352, C12 1.414
C12: O11 1.414, Cl13 1.762, H21 1.084, H22 1.085
Cl13: C12 1.762

Double bond: N1=C2
Aromatic bonds: C4:C5, C4:C10, C5:C6, C6:C7, C7:C9, C9:C10

SMILES: N=C(Cc1ccc(F)cc1)OCCl